**Calculated heats of reaction (isolated molecules, 298.15 K, from a machine-learned potential, ±0.6 kcal/mol)**

reaction: ΔH (kcal/mol)
- C=CCC1=CC1C(=C)C + hydrogen ([H][H]) → C=CCC1CC1C(=C)C: -50.6
- C=CCC1=CC1C(=C)C + water (O) → C=C(C)C1C=C1CC(C)O: -14.4
- C=CCC1=CC1C(=C)C + water (O) → C=CCC1=CC1C(C)(C)O: -13.1
- C=CCC1=CC1C(=C)C + bromine (BrBr) → C=C(C)C1C=C1CC(Br)CBr: -30.2
- COC1CCN(Cl)C1 + chlorine (ClCl) → COC1CC(Cl)N(Cl)C1 + hydrogen chloride (Cl): -32.7
- COC1CCN(Cl)C1 + chlorine (ClCl) → ClCOC1CCN(Cl)C1 + hydrogen chloride (Cl): -31.9
- NC(=O)COC(=O)CF + chlorine (ClCl) → NC(=O)C(Cl)OC(=O)CF + hydrogen chloride (Cl): -25.5
- NC(=O)COC(=O)CF + chlorine (ClCl) → NC(=O)COC(=O)C(F)Cl + hydrogen chloride (Cl): -26.5
- NC(=O)COC(=O)CF + methane (C) → acetamide (CC(N)=O) + COC(=O)CF: 3.7
- NC(=O)COC(=O)CF + water (O) → NC(=O)CO + O=C(O)CF: 2.2
- ON=CC1CCCC1S + chlorine (ClCl) → ON=CC1CCC(Cl)C1S + hydrogen chloride (Cl): -30.4
- ON=CC1CCCC1S + hydrogen ([H][H]) → ONCC1CCCC1S: -14.8
- ON=CC1CCCC1S + methane (C) → C=NO + CC1CCCC1S: 6.5
- ON=CC1CCCC1S + chlorine (ClCl) → ON=CC1C(S)CCC1Cl + hydrogen chloride (Cl): -29.8
- C=CCC=NCC(N)=O + hydrogen ([H][H]) → C=CCCNCC(N)=O: -20.8
- C=CCC=NCC(N)=O + hydrogen chloride (Cl) → CC(Cl)CC=NCC(N)=O: -17.6
- C=CCC=NCC(N)=O + methane (C) → C=CCC=NCC + formamide (NC=O): 9.5
- C=CCC=NCC(N)=O + hydrogen ([H][H]) → CCCC=NCC(N)=O: -30.8
- CNC(=O)CCCO + chlorine (ClCl) → CNC(=O)C(Cl)CCO + hydrogen chloride (Cl): -29.6
- CNC(=O)CCCO + methane (C) → CCC(=O)NC + ethanol (CCO): 5.2
- CNC(=O)CCCO + water (O) → methylamine (CN) + O=C(O)CCCO: 7.1
- CNC(=O)CCCO → C=CCC(=O)NC + water (O): 11.4